## Calculated electron affinities of radicals (isolated molecules, 298.15 K, ±0.6 kcal/mol)

radical	anion	electron affinity (kcal/mol)
N#C[CH]c1ccnc(CC(=O)O)n1	N#C[CH-]c1ccnc(CC(=O)O)n1	78.4
N#CCc1ccnc([CH]C(=O)O)n1	N#CCc1ccnc([CH-]C(=O)O)n1	70.1
N#CCc1ccnc(CC([O])=O)n1	N#CCc1ccnc(CC(=O)[O-])n1	87.6